Computed conformers (gas phase, atoms numbered as in the SMILES, hydrogens last, from a machine-learned potential, ±0.4 kJ/mol):

COCc1ccc(Oc2ccccc2)s1:

conformer,shape,energy above the lowest (kJ/mol)
1,C1-O2-C3-C4 -64°; O2-C3-C4-C5 124°; C6-C7-O8-C9 109°; C7-O8-C9-C10 169°,0.00
2,C1-O2-C3-C4 -65°; O2-C3-C4-C5 122°; C6-C7-O8-C9 -106°; C7-O8-C9-C10 14°,0.22
3,C1-O2-C3-C4 67°; O2-C3-C4-C5 69°; C6-C7-O8-C9 104°; C7-O8-C9-C10 167°,4.11
4,C1-O2-C3-C4 65°; O2-C3-C4-C5 -122°; C6-C7-O8-C9 13°; C7-O8-C9-C10 72°,4.14
5,C1-O2-C3-C4 -178°; O2-C3-C4-C5 -122°; C6-C7-O8-C9 20°; C7-O8-C9-C10 -119°,7.80

CS(=O)(=O)[C@@H](Br)CC(F)(F)F:

conformer,shape,energy above the lowest (kJ/mol)
1,C1-S2-C5-Br6 55°; S2-C5-C7-C8 162°; C5-C7-C8-F9 -171°,0.00
2,C1-S2-C5-Br6 -60°; S2-C5-C7-C8 158°; C5-C7-C8-F9 -53°,4.56
3,C1-S2-C5-Br6 46°; S2-C5-C7-C8 74°; C5-C7-C8-F9 -79°,12.40
4,C1-S2-C5-Br6 166°; S2-C5-C7-C8 126°; C5-C7-C8-F9 179°,14.52

CC[C@@H](CO)C[SiH3]:

conformer,shape,energy above the lowest (kJ/mol)
1,C1-C2-C3-C4 57°; C2-C3-C4-O5 55°; C3-C4-O5-H16 163°; C2-C3-C6-Si7 -73°,0.00
2,C1-C2-C3-C4 177°; C2-C3-C4-O5 -177°; C3-C4-O5-H16 -177°; C2-C3-C6-Si7 -57°,0.62
3,C1-C2-C3-C4 -66°; C2-C3-C4-O5 -55°; C3-C4-O5-H16 -64°; C2-C3-C6-Si7 55°,1.14
4,C1-C2-C3-C4 177°; C2-C3-C4-O5 -176°; C3-C4-O5-H16 64°; C2-C3-C6-Si7 -52°,1.27
5,C1-C2-C3-C4 170°; C2-C3-C4-O5 -62°; C3-C4-O5-H16 -179°; C2-C3-C6-Si7 165°,2.58